# Conformers, calculated (gas phase, atoms numbered as in the SMILES, hydrogens last, ±0.004 eV)

## CC(=O)OC/C=C/CN(C)C

conformer: shape | ΔE (eV)
1: C1-C2-O4-C5 178°; C2-O4-C5-C6 -79°; O4-C5-C6-C7 -116°; C6-C7-C8-N9 124°; C7-C8-N9-C10 -70° | 0.000
2: C1-C2-O4-C5 -180°; C2-O4-C5-C6 178°; O4-C5-C6-C7 122°; C6-C7-C8-N9 -125°; C7-C8-N9-C10 68° | 0.011
3: C1-C2-O4-C5 -179°; C2-O4-C5-C6 178°; O4-C5-C6-C7 124°; C6-C7-C8-N9 -125°; C7-C8-N9-C10 68° | 0.022
4: C1-C2-O4-C5 180°; C2-O4-C5-C6 -179°; O4-C5-C6-C7 0°; C6-C7-C8-N9 -125°; C7-C8-N9-C10 68° | 0.022
5: C1-C2-O4-C5 179°; C2-O4-C5-C6 -179°; O4-C5-C6-C7 -121°; C6-C7-C8-N9 -15°; C7-C8-N9-C10 -75° | 0.036

## NC[C@H](N)C(=O)NC[N+](=O)[O-]

1: H12-N1-C2-C3 72°; N1-C2-C3-N4 51°; C2-C3-N4-H17 95°; C2-C3-C5-O6 -50°; C3-C5-N7-C8 -169°; hydrogen bond N4-H···N1 2.27 Å; hydrogen bond N7-H···N4 2.10 Å | 0.000
2: H12-N1-C2-C3 81°; N1-C2-C3-N4 59°; C2-C3-N4-H17 80°; C2-C3-C5-O6 -36°; C3-C5-N7-C8 170° | 0.028
3: H12-N1-C2-C3 -79°; N1-C2-C3-N4 -59°; C2-C3-N4-H17 156°; C2-C3-C5-O6 -74°; C3-C5-N7-C8 -165°; hydrogen bond N4-H···N1 2.29 Å | 0.041
4: H12-N1-C2-C3 -147°; N1-C2-C3-N4 60°; C2-C3-N4-H17 -46°; C2-C3-C5-O6 -95°; C3-C5-N7-C8 -168°; hydrogen bond N1-H···O10 2.25 Å | 0.120
5: H12-N1-C2-C3 63°; N1-C2-C3-N4 -177°; C2-C3-N4-H17 44°; C2-C3-C5-O6 -83°; C3-C5-N7-C8 170°; hydrogen bond N7-H···N4 2.14 Å | 0.137

## CP(C)[C@H](CO)N=O

1: C1-P2-C4-C5 -173°; P2-C4-C5-O6 -52°; C4-C5-O6-H18 -69°; P2-C4-N7-O8 108°; hydrogen bond O6-H···O8 2.22 Å | 0.000
2: C1-P2-C4-C5 82°; P2-C4-C5-O6 65°; C4-C5-O6-H18 -55°; P2-C4-N7-O8 -95° | 0.057
3: C1-P2-C4-C5 72°; P2-C4-C5-O6 169°; C4-C5-O6-H18 171°; P2-C4-N7-O8 -97° | 0.061
4: C1-P2-C4-C5 -76°; P2-C4-C5-O6 177°; C4-C5-O6-H18 72°; P2-C4-N7-O8 -103° | 0.104
5: C1-P2-C4-C5 -84°; P2-C4-C5-O6 173°; C4-C5-O6-H18 170°; P2-C4-N7-O8 -107° | 0.135

## CP(C)CC(=O)C[C@H](O)S

1: C1-P2-C4-C5 -170°; P2-C4-C5-O6 102°; C4-C5-C7-C8 148°; C5-C7-C8-O9 57°; C7-C8-O9-H22 -49°; hydrogen bond O9-H···O6 1.93 Å | 0.000
2: C1-P2-C4-C5 76°; P2-C4-C5-O6 -93°; C4-C5-C7-C8 -171°; C5-C7-C8-O9 -62°; C7-C8-O9-H22 65°; hydrogen bond O9-H···O6 2.08 Å | 0.058
3: C1-P2-C4-C5 -42°; P2-C4-C5-O6 -79°; C4-C5-C7-C8 -168°; C5-C7-C8-O9 -62°; C7-C8-O9-H22 62°; hydrogen bond O9-H···O6 2.05 Å | 0.060
4: C1-P2-C4-C5 175°; P2-C4-C5-O6 -104°; C4-C5-C7-C8 104°; C5-C7-C8-O9 -61°; C7-C8-O9-H22 -174° | 0.079
5: C1-P2-C4-C5 176°; P2-C4-C5-O6 -107°; C4-C5-C7-C8 133°; C5-C7-C8-O9 60°; C7-C8-O9-H22 -40°; hydrogen bond O9-H···O6 1.91 Å | 0.093